Computed geometry (gas phase, Å, at the energy minimum)

CO[C@H]1CCC[C@H]([N+](=O)[O-])O1, C6H11NO4

22
CO[C@H]1CCC[C@H]([N+](=O)[O-])O1 C6H11NO4
C 0.2305 -1.4816 2.3319
O -0.6533 -0.7282 1.5165
C -0.5878 -1.0885 0.1709
C -1.6787 -0.3446 -0.5712
C -1.3787 1.1489 -0.6134
C 0.0207 1.3741 -1.1771
C 1.0009 0.5472 -0.3684
N 2.3689 0.6903 -0.9845
O 2.7426 -0.1384 -1.7885
O 2.9818 1.6943 -0.6477
O 0.6953 -0.8120 -0.3803
H 0.0416 -1.1829 3.3577
H 1.2716 -1.2844 2.0764
H 0.0361 -2.5510 2.2212
H -0.6805 -2.1715 0.0612
H -2.6304 -0.5460 -0.0828
H -1.7225 -0.7459 -1.5847
H -2.1144 1.6669 -1.2265
H -1.4410 1.5635 0.3934
H 0.0719 1.0359 -2.2140
H 0.3114 2.4224 -1.1350
H 1.1142 0.9316 0.6451

Rotational constants (GHz): 1.692, 0.856, 0.695

CO[C@H]1CCC[C@@H]([N+](=O)[O-])O1, C6H11NO4

22
CO[C@H]1CCC[C@@H]([N+](=O)[O-])O1 C6H11NO4
C 0.7668 1.5681 2.0288
O 0.3377 0.3317 1.4699
C 1.1212 -0.0862 0.4030
C 0.8384 -1.5517 0.1549
C -0.5922 -1.7354 -0.3317
C -0.8048 -0.8766 -1.5702
C -0.3763 0.5567 -1.3417
N -1.4288 1.3323 -0.5156
O -2.5020 0.7976 -0.2926
O -1.1251 2.4665 -0.1939
O 0.8744 0.7075 -0.7651
H 1.7572 1.4532 2.4751
H 0.0481 1.8268 2.7991
H 0.7860 2.3515 1.2737
H 2.1788 0.1003 0.6024
H 1.5429 -1.9113 -0.5973
H 1.0209 -2.0953 1.0802
H -1.2911 -1.4397 0.4494
H -0.7828 -2.7811 -0.5685
H -0.1785 -1.2454 -2.3856
H -1.8381 -0.8950 -1.9055
H -0.3526 1.1256 -2.2688

Rotational constants (GHz): 1.393, 1.307, 0.886

CS(=O)(=O)[C@H]1CCC[C@H](Br)O1, C6H11BrO3S

22
CS(=O)(=O)[C@H]1CCC[C@H](Br)O1 C6H11BrO3S
C 1.4025 -1.6837 2.1626
S 1.2160 0.0307 1.7990
O 0.6297 0.6884 2.9303
O 2.4413 0.5142 1.2384
C -0.0491 0.0464 0.5228
C -0.2504 1.4610 0.0162
C -1.2252 1.4296 -1.1569
C -0.7328 0.4421 -2.2052
C -0.4318 -0.9108 -1.5962
Br -2.1390 -1.8333 -1.1349
O 0.3952 -0.8439 -0.4876
H 1.7988 -2.1868 1.2871
H 0.4392 -2.0909 2.4570
H 2.1046 -1.7304 2.9919
H -0.9584 -0.3472 0.9871
H -0.6232 2.0793 0.8313
H 0.7167 1.8565 -0.2989
H -1.3171 2.4222 -1.5950
H -2.2160 1.1327 -0.8097
H -1.4478 0.3218 -3.0163
H 0.2089 0.7987 -2.6320
H 0.0377 -1.5966 -2.2910

Rotational constants (GHz): 1.287, 0.424, 0.370

CS(=O)(=O)[C@H]1CCC[C@@H](C#N)O1, C7H11NO3S

23
CS(=O)(=O)[C@H]1CCC[C@@H](C#N)O1 C7H11NO3S
C 0.9737 -0.1725 -2.9538
S -0.0571 0.9569 -2.0789
O 0.4442 2.2885 -2.2593
O -1.4226 0.6524 -2.3794
C 0.2506 0.5576 -0.3500
C -0.7272 1.3235 0.5221
C -0.5553 0.8845 1.9731
C -0.6562 -0.6324 2.0774
C 0.3421 -1.2635 1.1151
C 0.2559 -2.7281 1.1206
N 0.1864 -3.8804 1.1706
O 0.1116 -0.8424 -0.2230
H 0.6421 -1.1848 -2.7475
H 2.0066 -0.0176 -2.6550
H 0.8428 0.0749 -4.0048
H 1.2863 0.8592 -0.1496
H -1.7368 1.1002 0.1745
H -0.5530 2.3920 0.4041
H -1.3118 1.3561 2.5980
H 0.4189 1.2127 2.3454
H -0.4478 -0.9797 3.0889
H -1.6557 -0.9703 1.8012
H 1.3623 -0.9867 1.4103

Rotational constants (GHz): 1.417, 0.571, 0.455